Bonds broken and formed, computed (isolated molecules, 298.15 K, bond dissociation enthalpies in kJ/mol, from a machine-learned potential, ±2 kJ/mol):

CC(C)(C)CC(O)CF + hydrogen, [H][H] -> OCCF + neopentane, CC(C)(C)C; broken C-C in CC(C)(C)CC(O)CF 358.9, H-H in hydrogen, [H][H] 435.4; formed C-H in OCCF 399.0, C-H in neopentane, CC(C)(C)C 428.9; ΔH 794.3 - 827.9 = -33.6 kJ/mol

CS(=O)(=O)C(Cc1ccccc1)c1ccccc1 + chlorine, ClCl -> CS(=O)(=O)C(Cl)(Cc1ccccc1)c1ccccc1 + hydrogen chloride, Cl; broken C-H in CS(=O)(=O)C(Cc1ccccc1)c1ccccc1 385.6, Cl-Cl in chlorine, ClCl 242.0; formed C-Cl in CS(=O)(=O)C(Cl)(Cc1ccccc1)c1ccccc1 299.3, H-Cl in hydrogen chloride, Cl 431.1; ΔH 627.6 - 730.4 = -102.8 kJ/mol

NCC#CCBr + hydrogen bromide, Br -> BrCC#CCBr + ammonia, N; broken C-N in NCC#CCBr 306.5, Br-H in hydrogen bromide, Br 364.7; formed C-Br in BrCC#CCBr 234.4, N-H in ammonia, N 448.6; ΔH 671.2 - 683.0 = -11.8 kJ/mol